Electron affinities of radicals (calculated, isolated molecules, 298.15 K, machine-learned potential, ±1.9 kJ/mol)

| radical | anion | electron affinity (kJ/mol) |
| --- | --- | --- |
| O=C1OC(CO)C[C]1O | O=C1OC(CO)C[C-]1O | 139.6 |
| O=C1[CH]CC(C2CC2)O1 | O=C1[CH-]CC(C2CC2)O1 | 168.8 |
| O=C1OC(CO)C[C]1F | O=C1OC(CO)C[C-]1F | 182.6 |
| O=C1[CH]CC(O)O1 | O=C1[CH-]CC(O)O1 | 188.9 |
| O=C1[CH]CC(S)O1 | O=C1[CH-]CC(S)O1 | 193.1 |
| O=C1[CH]CC(F)O1 | O=C1[CH-]CC(F)O1 | 200.9 |
| O=C1[CH]CC(Cl)O1 | O=C1[CH-]CC(Cl)O1 | 215.5 |
| O=C1OC(Br)C[C]1S | O=C1OC(Br)C[C-]1S | 220.3 |
| [O]CC1CC(O)C(=O)O1 | O=C1OC(C[O-])CC1O | 260.4 |
| O=C1CCC([S])O1 | O=C1CCC([S-])O1 | 271.2 |
| [O]C1CC(CO)OC1=O | O=C1OC(CO)CC1[O-] | 271.8 |
| [O]CC1CC(F)C(=O)O1 | O=C1OC(C[O-])CC1F | 273.8 |
| O=C1OC(Br)CC1[S] | O=C1OC(Br)CC1[S-] | 288.4 |